**Computed bond dissociation enthalpy by substituent (isolated molecules, 298.15 K, ±0.5 kcal/mol)**

substituent	molecule	product	bond dissociation enthalpy (kcal/mol)
vinyl	C=CCNCSC	[CH2]C=C + CSC[NH]	69.0
phenyl	CSCNCc1ccccc1	CSC[NH] + [CH2]c1ccccc1	70.8
ethynyl	C#CCNCSC	C#C[CH2] + CSC[NH]	71.2
methylthio	CSCNCSC	[CH2]SC + CSC[NH]	76.7
formyl	CSCNCC=O	CSC[NH] + [CH2]C=O	77.3
mercapto	CSCNCS	CSC[NH] + [CH2]S	78.7
acetyl	CSCNCC(C)=O	CSC[NH] + [CH2]C(C)=O	79.2
acetamido	CSCNCNC(C)=O	CSC[NH] + [CH2]NC(C)=O	80.8
methoxycarbonyl	COC(=O)CNCSC	[CH2]C(=O)OC + CSC[NH]	80.9
H	CNCSC	[CH3] + CSC[NH]	82.2
methyl	CCNCSC	[CH2]C + CSC[NH]	83.1
ethyl	CCCNCSC	[CH2]CC + CSC[NH]	83.3
tert-butyl	CSCNCC(C)(C)C	CSC[NH] + [CH2]C(C)(C)C	84.1
methoxy	COCNCSC	[CH2]OC + CSC[NH]	84.2
aminomethyl	CSCNCCN	CSC[NH] + [CH2]CN	84.5
hydroxymethyl	CSCNCCO	CSC[NH] + [CH2]CO	84.9
trifluoromethyl	CSCNCC(F)(F)F	CSC[NH] + [CH2]C(F)(F)F	85.2
benzyl	CSCNCCc1ccccc1	CSC[NH] + [CH2]Cc1ccccc1	86.0
chloro	CSCNCCl	CSC[NH] + [CH2]Cl	86.0
acetoxy	CSCNCOC(C)=O	CSC[NH] + [CH2]OC(C)=O	88.1

substituent	molecule	product	bond dissociation enthalpy (kcal/mol)
phenyl	COC(Cc1ccccc1)(OC)c1ccccc1	[CH2]OC(Cc1ccccc1)(OC)c1ccccc1 + [H]	96.1
H	COC(C)(OC)c1ccccc1	[CH2]OC(C)(OC)c1ccccc1 + [H]	96.3
fluoromethyl	COC(CCF)(OC)c1ccccc1	[CH2]OC(CCF)(OC)c1ccccc1 + [H]	96.5
methylthio	COC(CSC)(OC)c1ccccc1	[CH2]OC(CSC)(OC)c1ccccc1 + [H]	96.8
isopropenyl	C=C(C)CC(OC)(OC)c1ccccc1	[CH2]OC(CC(=C)C)(OC)c1ccccc1 + [H]	97.2
propargyl	C#CCCC(OC)(OC)c1ccccc1	C#CCCC(O[CH2])(OC)c1ccccc1 + [H]	97.3

substituent	molecule	product	bond dissociation enthalpy (kcal/mol)
dimethylamino	CN(C)c1cccc(NCC(N)=O)c1	CN(C)c1[c]ccc(NCC(N)=O)c1 + [H]	112.4
tert-butyl	CC(C)(C)c1cccc(NCC(N)=O)c1	CC(C)(C)c1[c]ccc(NCC(N)=O)c1 + [H]	112.4
acetyl	CC(=O)c1cccc(NCC(N)=O)c1	CC(=O)c1[c]ccc(NCC(N)=O)c1 + [H]	113.0
phenyl	NC(=O)CNc1cccc(-c2ccccc2)c1	NC(=O)CNc1cc[c]c(-c2ccccc2)c1 + [H]	113.5
vinyl	C=Cc1cccc(NCC(N)=O)c1	C=Cc1[c]ccc(NCC(N)=O)c1 + [H]	113.6
ethyl	CCc1cccc(NCC(N)=O)c1	CCc1[c]ccc(NCC(N)=O)c1 + [H]	113.6
methyl	Cc1cccc(NCC(N)=O)c1	Cc1[c]ccc(NCC(N)=O)c1 + [H]	113.7
benzyl	NC(=O)CNc1cccc(Cc2ccccc2)c1	NC(=O)CNc1cc[c]c(Cc2ccccc2)c1 + [H]	113.7
hydroxymethyl	NC(=O)CNc1cccc(CO)c1	NC(=O)CNc1cc[c]c(CO)c1 + [H]	113.7
methylthio	CSc1cccc(NCC(N)=O)c1	CSc1[c]ccc(NCC(N)=O)c1 + [H]	113.9
methoxy	COc1cccc(NCC(N)=O)c1	COc1[c]ccc(NCC(N)=O)c1 + [H]	114.0
acetamido	CC(=O)Nc1cccc(NCC(N)=O)c1	CC(=O)Nc1[c]ccc(NCC(N)=O)c1 + [H]	114.1
carboxy	NC(=O)CNc1cccc(C(=O)O)c1	NC(=O)CNc1cc[c]c(C(=O)O)c1 + [H]	114.9
ethynyl	C#Cc1cccc(NCC(N)=O)c1	C#Cc1[c]ccc(NCC(N)=O)c1 + [H]	115.0
bromo	NC(=O)CNc1cccc(Br)c1	NC(=O)CNc1cc[c]c(Br)c1 + [H]	115.1
methylsulfonyl	CS(=O)(=O)c1cccc(NCC(N)=O)c1	CS(=O)(=O)c1[c]ccc(NCC(N)=O)c1 + [H]	115.4
chloro	NC(=O)CNc1cccc(Cl)c1	NC(=O)CNc1cc[c]c(Cl)c1 + [H]	115.5
cyano	N#Cc1cccc(NCC(N)=O)c1	N#Cc1[c]ccc(NCC(N)=O)c1 + [H]	115.6
acetoxy	CC(=O)Oc1cccc(NCC(N)=O)c1	CC(=O)Oc1[c]ccc(NCC(N)=O)c1 + [H]	115.6
fluoro	NC(=O)CNc1cccc(F)c1	NC(=O)CNc1cc[c]c(F)c1 + [H]	116.2